Computed bonds broken and formed (isolated molecules, 298.15 K, bond dissociation enthalpies in kJ/mol, machine-learned potential, ±3 kJ/mol)

COc1ccc(C(c2ccccc2)C2CO2)cc1 + hydrogen, [H][H] -> c1ccc(C(c2ccccc2)C2CO2)cc1 + methanol, CO
Broken: C-O in COc1ccc(C(c2ccccc2)C2CO2)cc1 426, H-H in hydrogen, [H][H] 435
Formed: C-H in c1ccc(C(c2ccccc2)C2CO2)cc1 472, O-H in methanol, CO 438
ΔH = 861 - 910 = -49 kJ/mol